Conformers of CC(=O)C/C=C/C=C/C=C\c1ccc(C#N)cc1, calculated (gas phase, atoms numbered as in the SMILES, hydrogens last, machine-learned potential, ±0.4 kJ/mol)

| conformer | shape | relative energy (kJ/mol) |
| --- | --- | --- |
| 1 | C1-C2-C4-C5 -168°; C2-C4-C5-C6 133°; C5-C6-C7-C8 -179°; C7-C8-C9-C10 176°; C9-C10-C11-C12 142° | 0.0 |
| 2 | C1-C2-C4-C5 86°; C2-C4-C5-C6 -114°; C5-C6-C7-C8 178°; C7-C8-C9-C10 176°; C9-C10-C11-C12 143° | 0.2 |
| 3 | C1-C2-C4-C5 -85°; C2-C4-C5-C6 112°; C5-C6-C7-C8 179°; C7-C8-C9-C10 -177°; C9-C10-C11-C12 -143° | 0.2 |
| 4 | C1-C2-C4-C5 -69°; C2-C4-C5-C6 -110°; C5-C6-C7-C8 179°; C7-C8-C9-C10 -177°; C9-C10-C11-C12 39° | 3.2 |
| 5 | C1-C2-C4-C5 -81°; C2-C4-C5-C6 -16°; C5-C6-C7-C8 -179°; C7-C8-C9-C10 178°; C9-C10-C11-C12 142° | 4.2 |